Proton affinities, computed (gas phase, 298.15 K, from a machine-learned potential, ±0.5 kcal/mol)

O=C(C=Cc1ccc([N+](=O)[O-])cc1)CC1CCC1

ion formed: atom, proton affinity (kcal/mol)
O=[N+]([O-])c1ccc(C=CC(=[OH+])CC2CCC2)cc1: O, 208.5

O=C(C=Cc1ccco1)CB(O)O

OB(O)CC(=[OH+])C=Cc1ccco1: O, 219.4

O=C(C=Cc1ccco1)COc1ccccc1

[OH+]=C(C=Cc1ccco1)COc1ccccc1: O, 217.5

O=C(O)CC(=O)C=CBr

O=C(O)CC(=[OH+])C=CBr: O, 207.2

O=C(O)CC(=O)C=CCF

O=C(O)CC(=[OH+])C=CCF: O, 208.8

O=C(O)CC(=O)C=CCO

O=C(O)CC(=[OH+])C=CCO: O, 213.0

O=C(O)CC(=O)C=COC(F)(F)F

O=C(O)CC(=[OH+])C=COC(F)(F)F: O, 206.8

O=C(O)CC=CC(=O)CC(F)F

O=C(O)CC=CC(=[OH+])CC(F)F: O, 199.7

O=C(O)CC=CC(=O)CCO

O=C(O)CC=CC(=[OH+])CCO: O, 212.1

O=CC=CC(=O)Cc1ccc(C(F)(F)F)cc1

O=CC=CC(=[OH+])Cc1ccc(C(F)(F)F)cc1: O, 203.9

O=CCC(=O)C=CCF

O=CCC(=[OH+])C=CCF: O, 206.8

CC(C)(C)C=CC(=O)O

CC(C)(C)C=CC(O)=[OH+]: O, 200.0